Reaction energies, calculated (isolated molecules, 298.15 K, ±0.03 eV)

{"reaction": "CS(=O)(=O)CNCC(=O)O + C (methane) ⇌ CCNCS(C)(=O)=O + O=CO (formic acid)", "type": "exchange of groups with methane", "heat_of_reaction_ev": 0.417}
{"reaction": "CS(=O)(=O)CNCC(F)(F)F + ClCl (chlorine) ⇌ CS(=O)(=O)C(Cl)NCC(F)(F)F + Cl (hydrogen chloride)", "type": "chlorination of a saturated carbon", "heat_of_reaction_ev": -1.161}
{"reaction": "CS(=O)(=O)CNCC(N)=O + C (methane) ⇌ CCNCS(C)(=O)=O + NC=O (formamide)", "type": "exchange of groups with methane", "heat_of_reaction_ev": 0.453}
{"reaction": "CS(=O)(=O)CNCC1CC1 + ClCl (chlorine) ⇌ CS(=O)(=O)CNCC1CC1Cl + Cl (hydrogen chloride)", "type": "chlorination of a saturated carbon", "heat_of_reaction_ev": -1.229}